**Computed conformers (gas phase, atoms numbered as in the SMILES, hydrogens last, from a machine-learned potential, ±0.1 kcal/mol)**

CC(C)c1cccc(C[SiH3])c1

conformer	shape	relative energy (kcal/mol)
1	C1-C2-C4-C5 -121°; C7-C8-C9-Si10 88°	0.00
2	C1-C2-C4-C5 64°; C7-C8-C9-Si10 90°	0.02
3	C1-C2-C4-C5 -154°; C7-C8-C9-Si10 92°	0.38

CCCc1cccc(C(=O)N=[N+]=[N-])c1

conformer	shape	relative energy (kcal/mol)
1	C1-C2-C3-C4 180°; C2-C3-C4-C5 89°; C7-C8-C9-O10 -180°; C8-C9-N11-N12 180°	0.00
2	C1-C2-C3-C4 180°; C2-C3-C4-C5 -90°; C7-C8-C9-O10 0°; C8-C9-N11-N12 180°	0.06
3	C1-C2-C3-C4 -64°; C2-C3-C4-C5 105°; C7-C8-C9-O10 -179°; C8-C9-N11-N12 180°	0.07
4	C1-C2-C3-C4 -64°; C2-C3-C4-C5 -75°; C7-C8-C9-O10 -1°; C8-C9-N11-N12 180°	0.09
5	C1-C2-C3-C4 65°; C2-C3-C4-C5 -98°; C7-C8-C9-O10 1°; C8-C9-N11-N12 -180°	0.13